Conformers of O=C[C@@H]1CCCC[C@@H]1O (computed, gas phase, atoms numbered as in the SMILES, hydrogens last, from a machine-learned potential, ±0.1 kcal/mol)

conformer: shape | energy above the lowest (kcal/mol)
1: O1-C2-C3-C4 119°; C7-C8-O9-H21 175°; C2 on C3 equatorial; O9 on C8 axial; hydrogen bond O9-H···O1 2.11 Å | 0.00
2: O1-C2-C3-C4 133°; C7-C8-O9-H21 -65°; C2 on C3 axial; O9 on C8 equatorial; hydrogen bond O9-H···O1 2.10 Å | 1.15
3: O1-C2-C3-C4 -13°; C7-C8-O9-H21 60°; C2 on C3 equatorial; O9 on C8 axial | 2.65
4: O1-C2-C3-C4 -8°; C7-C8-O9-H21 55°; C2 on C3 axial; O9 on C8 equatorial | 2.94